Calculated reaction enthalpies from bond strengths (gas phase, 298.15 K, bond dissociation enthalpies in kcal/mol, ±0.6 kcal/mol)

O=Cc1cc(-c2ccccc2)on1 + chlorine, ClCl -> O=Cc1cc(Cl)on1 + chlorobenzene, Clc1ccccc1: ΔH -11.3 kcal/mol
  broken: C-C in O=Cc1cc(-c2ccccc2)on1 127.5, Cl-Cl in chlorine, ClCl 57.8
  formed: C-Cl in O=Cc1cc(Cl)on1 99.7, C-Cl in chlorobenzene, Clc1ccccc1 96.9

CC(=O)NCOC(=O)C(O)C#N + hydrogen, [H][H] -> COC(=O)C(O)C#N + acetamide, CC(N)=O: ΔH -8.6 kcal/mol
  broken: C-N in CC(=O)NCOC(=O)C(O)C#N 99.7, H-H in hydrogen, [H][H] 104.1
  formed: C-H in COC(=O)C(O)C#N 100.8, N-H in acetamide, CC(N)=O 111.6

NC(=O)c1cccc(C(=O)NCCO)c1 + hydrogen chloride, Cl -> NC(=O)c1cccc(Cl)c1 + O=CNCCO: ΔH 14.0 kcal/mol
  broken: C-C in NC(=O)c1cccc(C(=O)NCCO)c1 102.7, Cl-H in hydrogen chloride, Cl 103.0
  formed: C-Cl in NC(=O)c1cccc(Cl)c1 96.7, C-H in O=CNCCO 95.0

N#CCc1cnn[nH]1 + hydrogen fluoride, F -> Fc1cnn[nH]1 + acetonitrile, CC#N: ΔH 15.5 kcal/mol
  broken: C-C in N#CCc1cnn[nH]1 102.3, F-H in hydrogen fluoride, F 136.3
  formed: C-F in Fc1cnn[nH]1 126.8, C-H in acetonitrile, CC#N 96.3

COc1ccc(CCC=O)cc1 + chloromethane, CCl -> methane, C + COc1ccc(CCC=O)cc1Cl: ΔH -3.9 kcal/mol
  broken: H-C in COc1ccc(CCC=O)cc1 112.4, C-Cl in chloromethane, CCl 83.6
  formed: H-C in methane, C 104.7, C-Cl in COc1ccc(CCC=O)cc1Cl 95.2